**Reaction enthalpies from bond strengths (computed, isolated molecules, 298.15 K, bond dissociation enthalpies in kJ/mol, machine-learned potential, ±1.9 kJ/mol)**

CCCN=C=O + hydrogen peroxide, OO -> water, O + CCC(O)N=C=O: ΔH -285 kJ/mol
  broken: H-C in CCCN=C=O 390, O-O in hydrogen peroxide, OO 210
  formed: H-O in water, O 496, C-O in CCC(O)N=C=O 389